Deprotonation enthalpies of CCCC(C)CC(=O)OC (computed, gas phase, 298.15 K, machine-learned potential, ±2 kJ/mol)

ion formed: atom; deprotonation enthalpy (kJ/mol)
CCCC(C)[CH-]C(=O)OC: C; 1543.2